Calculated conformers (gas phase, atoms numbered as in the SMILES, hydrogens last, from a machine-learned potential, ±0.4 kJ/mol)

**ON[C@@H](Cc1cc(Cl)ccn1)c1ccsc1**

conformer  shape                                                                                                                      relative energy (kJ/mol)
1          H17-O1-N2-C3 -96°; O1-N2-C3-C4 60°; N2-C3-C4-C5 47°; C3-C4-C5-C6 92°; N2-C3-C12-C13 155°; hydrogen bond O1-H···N11 2.06 Å  0.00
2          H17-O1-N2-C3 -96°; O1-N2-C3-C4 60°; N2-C3-C4-C5 47°; C3-C4-C5-C6 94°; N2-C3-C12-C13 -39°; hydrogen bond O1-H···N11 2.07 Å  2.09
3          H17-O1-N2-C3 -126°; O1-N2-C3-C4 74°; N2-C3-C4-C5 -180°; C3-C4-C5-C6 -101°; N2-C3-C12-C13 -52°                              8.73
4          H17-O1-N2-C3 -126°; O1-N2-C3-C4 73°; N2-C3-C4-C5 178°; C3-C4-C5-C6 -100°; N2-C3-C12-C13 143°                               9.60
5          H17-O1-N2-C3 -121°; O1-N2-C3-C4 -52°; N2-C3-C4-C5 -59°; C3-C4-C5-C6 99°; N2-C3-C12-C13 -75°                                13.48

**ON[C@@H](Cc1cnsc1)[C@@H](O)[C@@H]1C[C@@H]2CC[C@@H](O)[C@]2(Br)S1**

conformer  shape                                                                                                                         relative energy (kJ/mol)
1          H22-O1-N2-C3 127°; O1-N2-C3-C4 -66°; N2-C3-C4-C5 -150°; C3-C4-C5-C6 56°; N2-C3-C10-O11 58°                                    0.00
2          H22-O1-N2-C3 -77°; O1-N2-C3-C4 -43°; N2-C3-C4-C5 -57°; C3-C4-C5-C6 -95°; N2-C3-C10-O11 -53°; hydrogen bond O1-H···O11 2.06 Å  6.53
3          H22-O1-N2-C3 128°; O1-N2-C3-C4 -66°; N2-C3-C4-C5 -148°; C3-C4-C5-C6 60°; N2-C3-C10-O11 55°                                    9.63
4          H22-O1-N2-C3 -127°; O1-N2-C3-C4 -50°; N2-C3-C4-C5 -55°; C3-C4-C5-C6 84°; N2-C3-C10-O11 48°                                    11.21
5          H22-O1-N2-C3 132°; O1-N2-C3-C4 149°; N2-C3-C4-C5 179°; C3-C4-C5-C6 72°; N2-C3-C10-O11 -53°                                    14.01

**ON[C@@H](Cc1cnsc1)[C@@H](O)[C@H]1C[C@H]2CC[C@H](O)[C@]2(Br)S1**

conformer  shape                                                                                                                          relative energy (kJ/mol)
1          H22-O1-N2-C3 -132°; O1-N2-C3-C4 77°; N2-C3-C4-C5 -155°; C3-C4-C5-C6 58°; N2-C3-C10-O11 60°                                     0.00
2          H22-O1-N2-C3 -126°; O1-N2-C3-C4 166°; N2-C3-C4-C5 -175°; C3-C4-C5-C6 72°; N2-C3-C10-O11 -53°                                   2.84
3          H22-O1-N2-C3 -80°; O1-N2-C3-C4 -42°; N2-C3-C4-C5 -172°; C3-C4-C5-C6 72°; N2-C3-C10-O11 -59°; hydrogen bond O1-H···O11 2.14 Å   9.38
4          H22-O1-N2-C3 -127°; O1-N2-C3-C4 163°; N2-C3-C4-C5 60°; C3-C4-C5-C6 98°; N2-C3-C10-O11 -45°; hydrogen bond N2-H···O11 2.21 Å    13.53
5          H22-O1-N2-C3 124°; O1-N2-C3-C4 -77°; N2-C3-C4-C5 -71°; C3-C4-C5-C6 -133°; N2-C3-C10-O11 -76°; hydrogen bond O11-H···O1 2.01 Å  15.54

**ONC(Cl)(NO)Oc1ccccc1Cl**

conformer  shape                                                                                           relative energy (kJ/mol)
1          H15-O1-N2-C3 -114°; O1-N2-C3-Cl4 -169°; N2-C3-N5-O6 -48°; C3-N5-O6-H18 -114°; N2-C3-O7-C8 29°   0.00
2          H15-O1-N2-C3 43°; O1-N2-C3-Cl4 -174°; N2-C3-N5-O6 -65°; C3-N5-O6-H18 -56°; N2-C3-O7-C8 58°      1.45
3          H15-O1-N2-C3 -100°; O1-N2-C3-Cl4 -153°; N2-C3-N5-O6 -55°; C3-N5-O6-H18 104°; N2-C3-O7-C8 53°    2.05
4          H15-O1-N2-C3 -106°; O1-N2-C3-Cl4 -170°; N2-C3-N5-O6 -49°; C3-N5-O6-H18 -114°; N2-C3-O7-C8 178°  4.51
5          H15-O1-N2-C3 -107°; O1-N2-C3-Cl4 67°; N2-C3-N5-O6 172°; C3-N5-O6-H18 105°; N2-C3-O7-C8 -54°     4.69

**ONC(F)(F)/C=C/c1occc1Cl**

conformer  shape                                                                    relative energy (kJ/mol)
1          H14-O1-N2-C3 109°; O1-N2-C3-F4 -65°; N2-C3-C6-C7 -119°; C6-C7-C8-O9 -1°  0.00
2          H14-O1-N2-C3 120°; O1-N2-C3-F4 171°; N2-C3-C6-C7 123°; C6-C7-C8-O9 1°    1.02
3          H14-O1-N2-C3 -119°; O1-N2-C3-F4 -167°; N2-C3-C6-C7 27°; C6-C7-C8-O9 -1°  3.30
4          H14-O1-N2-C3 -113°; O1-N2-C3-F4 73°; N2-C3-C6-C7 -120°; C6-C7-C8-O9 0°   3.74
5          H14-O1-N2-C3 112°; O1-N2-C3-F4 -68°; N2-C3-C6-C7 110°; C6-C7-C8-O9 0°    3.79

**ONC(F)(F)c1ccc2nccnc2c1CC1(O)CCCC1**

conformer  shape                                                                                                                               relative energy (kJ/mol)
1          H23-O1-N2-C3 -108°; O1-N2-C3-F4 -66°; N2-C3-C6-C7 -126°; C14-C15-C16-C17 80°; C15-C16-C17-O18 32°; hydrogen bond O1-H···O18 1.80 Å  0.00
2          H23-O1-N2-C3 113°; O1-N2-C3-F4 -68°; N2-C3-C6-C7 76°; C14-C15-C16-C17 -96°; C15-C16-C17-O18 -67°; hydrogen bond N2-H···O18 2.03 Å   3.57
3          H23-O1-N2-C3 -112°; O1-N2-C3-F4 66°; N2-C3-C6-C7 116°; C14-C15-C16-C17 -67°; C15-C16-C17-O18 98°; hydrogen bond O18-H···N13 1.93 Å  11.18
4          H23-O1-N2-C3 123°; O1-N2-C3-F4 53°; N2-C3-C6-C7 -17°; C14-C15-C16-C17 73°; C15-C16-C17-O18 -98°; hydrogen bond O18-H···N13 1.96 Å   17.01
5          H23-O1-N2-C3 51°; O1-N2-C3-F4 -51°; N2-C3-C6-C7 -1°; C14-C15-C16-C17 69°; C15-C16-C17-O18 -97°; hydrogen bond O18-H···N13 1.93 Å    19.25